Torsional profiles, computed (isolated molecules, the rest relaxed at each angle, atoms numbered as in the SMILES, hydrogens last, ±0.004 eV)

**C=C/C=C/S**

C1-C2-C3-C4 angle (degrees)	energy (eV)
0	0.152
15	0.131
30	0.115
45	0.125
60	0.165
75	0.228
90	0.275
105	0.289
120	0.242
135	0.156
150	0.074
165	0.019
180	0.000
195	0.019
210	0.074
225	0.156
240	0.242
255	0.289
270	0.275
285	0.228
300	0.165
315	0.125
330	0.115
345	0.131

**NC(=O)[C@@H]1CC(=O)NC1=O**

N1-C2-C4-C5 angle (degrees)	energy (eV)
0	0.396
15	0.354
30	0.320
45	0.294
60	0.273
75	0.235
90	0.185
105	0.138
120	0.094
135	0.054
150	0.021
165	0.000
180	0.008
195	0.049
210	0.100
225	0.144
240	0.183
255	0.215
270	0.247
285	0.284
300	0.327
315	0.371
330	0.413
345	0.439

**CC(=O)[C@@H]1CC[C@@H](C#N)C1=O**

C1-C2-C4-C5 angle (degrees)	energy (eV)
0	0.284
15	0.266
30	0.240
45	0.207
60	0.192
75	0.194
90	0.200
105	0.191
120	0.170
135	0.140
150	0.103
165	0.061
180	0.021
195	0.000
210	0.028
225	0.070
240	0.094
255	0.097
270	0.102
285	0.135
300	0.174
315	0.217
330	0.260
345	0.284

**C[Si](C)(C)c1cc(O)n[nH]1**

C1-Si2-C5-C6 angle (degrees)	energy (eV)
0	0.010
15	0.009
30	0.006
45	0.002
60	0.000
75	0.002
90	0.006
105	0.009
120	0.010
135	0.009
150	0.006
165	0.002
180	0.000
195	0.002
210	0.006
225	0.009
240	0.010
255	0.009
270	0.006
285	0.002
300	0.000
315	0.002
330	0.006
345	0.009